Vibrations of CO[C@]1(OCc2ccccc2)NC[C@](C(C)=O)([C@@H](N)Cl)CO1, C15H21ClN2O4, computed (gas phase, harmonic)

Harmonic vibrations (cm^-1): 29, 40, 62, 65, 69, 74, 98, 116, 131, 147, 166, 179, 192, 208, 233, 255, 272, 317, 328, 340, 361, 380, 395, 401, 409, 418, 449, 468, 492, 503, 526, 562, 583, 598, 613, 627, 649, 664, 685, 710, 712, 756, 773, 805, 827, 847, 864, 928, 930, 961, 983, 991, 1004, 1009, 1017, 1022, 1046, 1046, 1052, 1092, 1097, 1107, 1118, 1129, 1161, 1174, 1175, 1179, 1190, 1192, 1199, 1207, 1234, 1238, 1256, 1262, 1288, 1296, 1304, 1338, 1360, 1363, 1375, 1395, 1409, 1413, 1434, 1470, 1474, 1477, 1483, 1488, 1493, 1503, 1518, 1521, 1527, 1534, 1634, 1654, 1658, 1745, 3046, 3047, 3048, 3048, 3072, 3103, 3111, 3123, 3124, 3144, 3155, 3156, 3160, 3166, 3182, 3191, 3200, 3208, 3520, 3521, 3630
Zero-point energy: 936 kJ/mol
Entropy at 298.15 K (vibrations below 60 cm^-1 counted as 60): 630.3 J/(mol K)
Rotational constants (GHz): 0.365, 0.230, 0.172